## Computed bonds broken and formed (isolated molecules, 298.15 K, bond dissociation enthalpies in kJ/mol, ±1.9 kJ/mol)

N#CCC(=O)N=[N+]=[N-] + hydrogen, [H][H] → CC(=O)N=[N+]=[N-] + hydrogen cyanide, C#N; broken C-C in N#CCC(=O)N=[N+]=[N-] 463.7, H-H in hydrogen, [H][H] 435.4; formed C-H in CC(=O)N=[N+]=[N-] 408.3, C-H in hydrogen cyanide, C#N 528.3; ΔH 899.1 - 936.6 = -37.5 kJ/mol